# Bond strengths (calculated, isolated molecules, 298.15 K, machine-learned potential, ±2 kJ/mol)

## COP(=O)(CCCN)OC

bond: radicals formed | bond dissociation enthalpy (kJ/mol)
- C-O: [CH3] (methyl radical) + COP([O])(=O)CCCN | 354
- O-P: C[O] (methoxy radical) + CO[P](=O)CCCN | 462
- C-P: CO[P](=O)OC + [CH2]CCN | 390
- C-C: [CH2]P(=O)(OC)OC + [CH2]CN | 383
- C-C: [CH2]CP(=O)(OC)OC + [CH2]N | 347
- C-N: [CH2]CCP(=O)(OC)OC + [NH2] (amino radical) | 365
- C-H: [CH2]OP(=O)(CCCN)OC + [H] (hydrogen atom) | 417
- C-H: COP(=O)([CH]CCN)OC + [H] (hydrogen atom) | 414
- C-H: COP(=O)(C[CH]CN)OC + [H] (hydrogen atom) | 414
- C-H: COP(=O)(CC[CH]N)OC + [H] (hydrogen atom) | 384
- N-H: COP(=O)(CCC[NH])OC + [H] (hydrogen atom) | 421

## CCc1c[nH]c(C(=O)O)n1

- C-C: [CH3] (methyl radical) + [CH2]c1c[nH]c(C(=O)O)n1 | 333
- C-C: [CH2]C (ethyl radical) + O=C(O)c1n[c]c[nH]1 | 459
- C-C: CCc1c[nH][c]n1 + O=[C]O | 474
- C-O: CCc1c[nH]c([C]=O)n1 + [OH] (hydroxyl radical) | 470
- C-H: [CH2]Cc1c[nH]c(C(=O)O)n1 + [H] (hydrogen atom) | 427
- C-H: C[CH]c1c[nH]c(C(=O)O)n1 + [H] (hydrogen atom) | 373
- C-H: CCc1[c][nH]c(C(=O)O)n1 + [H] (hydrogen atom) | 506
- N-H: CCC1=C[N]C(C(=O)O)=N1 + [H] (hydrogen atom) | 421
- O-H: CCc1c[nH]c(C([O])=O)n1 + [H] (hydrogen atom) | 475